Bond lengths and angles (calculated, gas phase, atoms numbered as in the SMILES, hydrogens last):

CN[C@@]1(CNc2nc[nH]n2)[C@H]([C@@H](O)OC)SS[C@@]1(CO)[N+](=O)[O-]

| bond | length (Å) |
| --- | --- |
| C1-N2 | 1.465 |
| N2-C3 | 1.477 |
| C3-C4 | 1.555 |
| C4-N5 | 1.443 |
| N5-C6 | 1.358 |
| C6:N7 | 1.364 |
| N7:C8 | 1.318 |
| C8:N9 | 1.335 |
| N9:N10 | 1.364 |
| C3-C11 | 1.556 |
| C11-C12 | 1.539 |
| C12-O13 | 1.402 |
| C12-O14 | 1.400 |
| O14-C15 | 1.418 |
| C11-S16 | 1.820 |
| S16-S17 | 2.068 |
| S17-C18 | 1.809 |
| C18-C19 | 1.559 |
| C19-O20 | 1.394 |
| C18-N21 | 1.554 |
| N21=O22 | 1.215 |
| N21-O23 | 1.222 |
| C18-C3 | 1.578 |
| N10:C6 | 1.328 |
| C1-H24 | 1.094 |
| C1-H25 | 1.085 |
| C1-H26 | 1.088 |
| N2-H27 | 1.012 |
| C4-H28 | 1.087 |
| C4-H29 | 1.085 |
| N5-H30 | 1.005 |
| C8-H31 | 1.076 |
| N9-H32 | 1.003 |
| C11-H33 | 1.091 |
| C12-H34 | 1.091 |
| O13-H35 | 0.981 |
| C15-H36 | 1.086 |
| C15-H37 | 1.090 |
| C15-H38 | 1.092 |
| C19-H39 | 1.088 |
| C19-H40 | 1.091 |
| O20-H41 | 0.968 |

| angle | value (degrees) |
| --- | --- |
| C1-N2-C3 | 119.1 |
| N2-C3-C4 | 106.4 |
| N2-C3-C11 | 110.4 |
| N2-C3-C18 | 106.8 |
| C4-C3-C11 | 116.8 |
| C4-C3-C18 | 108.4 |
| C11-C3-C18 | 107.6 |
| C3-C4-N5 | 115.7 |
| C4-N5-C6 | 122.9 |
| N5-C6-N7 | 121.6 |
| N5-C6-N10 | 123.7 |
| N7-C6-N10 | 114.7 |
| C6-N7-C8 | 102.7 |
| N7-C8-N9 | 110.8 |

CN[C@@]1(CNc2nc[nH]n2)[C@H]([C@@H](O)OC)SS[C@]1(CO)[N+](=O)[O-]

| bond | length (Å) |
| --- | --- |
| C1-N2 | 1.465 |
| N2-C3 | 1.461 |
| C3-C4 | 1.533 |
| C4-N5 | 1.444 |
| N5-C6 | 1.365 |
| C6:N7 | 1.365 |
| N7:C8 | 1.318 |
| C8:N9 | 1.337 |
| N9:N10 | 1.364 |
| C3-C11 | 1.558 |
| C11-C12 | 1.534 |
| C12-O13 | 1.401 |
| C12-O14 | 1.396 |
| O14-C15 | 1.419 |
| C11-S16 | 1.803 |
| S16-S17 | 2.056 |
| S17-C18 | 1.810 |
| C18-C19 | 1.540 |
| C19-O20 | 1.409 |
| C18-N21 | 1.538 |
| N21=O22 | 1.212 |
| N21-O23 | 1.226 |
| C18-C3 | 1.607 |
| N10:C6 | 1.326 |
| C1-H24 | 1.087 |
| C1-H25 | 1.091 |
| C1-H26 | 1.088 |
| N2-H27 | 1.013 |
| C4-H28 | 1.094 |
| C4-H29 | 1.090 |
| N5-H30 | 1.008 |
| C8-H31 | 1.076 |
| N9-H32 | 1.002 |
| C11-H33 | 1.092 |
| C12-H34 | 1.095 |
| O13-H35 | 0.977 |
| C15-H36 | 1.089 |
| C15-H37 | 1.085 |
| C15-H38 | 1.093 |
| C19-H39 | 1.093 |
| C19-H40 | 1.084 |
| O20-H41 | 0.964 |

| angle | value (degrees) |
| --- | --- |
| C1-N2-C3 | 118.1 |
| N2-C3-C4 | 111.1 |
| N2-C3-C11 | 105.7 |
| N2-C3-C18 | 112.9 |
| C4-C3-C11 | 113.2 |
| C4-C3-C18 | 108.1 |
| C11-C3-C18 | 105.8 |
| C3-C4-N5 | 113.8 |
| C4-N5-C6 | 117.5 |
| N5-C6-N7 | 121.8 |
| N5-C6-N10 | 122.6 |
| N7-C6-N10 | 115.5 |
| C6-N7-C8 | 102.2 |
| N7-C8-N9 | 110.6 |